# Conformers, calculated (gas phase, atoms numbered as in the SMILES, hydrogens last, from a machine-learned potential, ±0.1 kcal/mol)

## CP(C)c1ccncc1C(C)(C)C

conformer: shape, energy above the lowest (kcal/mol)
- 1: C1-P2-C4-C5 -51°; C8-C9-C10-C11 -119°, 0.00
- 2: C1-P2-C4-C5 1°; C8-C9-C10-C11 168°, 3.46

## CP(C)c1ccnnc1B(O)O

- 1: C1-P2-C4-C5 11°; N8-C9-B10-O11 -180°; C9-B10-O11-H21 -177°; C9-B10-O12-H22 -1°; hydrogen bond O12-H···N8 2.10 Å, 0.00
- 2: C1-P2-C4-C5 -99°; N8-C9-B10-O11 -169°; C9-B10-O11-H21 4°; C9-B10-O12-H22 -3°; hydrogen bond O12-H···N8 2.12 Å, 1.00

## CP(C)c1ccsc1

- 1: C1-P2-C4-C5 50°, 0.00
- 2: C1-P2-C4-C5 -74°, 0.32
- 3: C1-P2-C4-C5 129°, 0.94

## CP(C)c1cn[nH]c1

- 1: C1-P2-C4-C5 51°, 0.00
- 2: C1-P2-C4-C5 130°, 0.87
- 3: C1-P2-C4-C5 -39°, 1.59

## CP(C)c1cn[nH]c1S

- 1: C1-P2-C4-C5 51°; N7-C8-S9-H18 179°, 0.00
- 2: C1-P2-C4-C5 2°; N7-C8-S9-H18 112°, 0.26
- 3: C1-P2-C4-C5 92°; N7-C8-S9-H18 145°, 0.40
- 4: C1-P2-C4-C5 41°; N7-C8-S9-H18 -111°, 0.75
- 5: C1-P2-C4-C5 -128°; N7-C8-S9-H18 -91°, 0.88

## CP(C)c1cnc(C#N)cn1

- 1: C1-P2-C4-C5 130°, 0.00
- 2: C1-P2-C4-C5 50°, 2.72